Geometry and vibrations (computed, gas phase, Å, at the energy minimum)

O=C(O)Cc1ncccc1[N+](=O)[O-], C7H6N2O4

Harmonic vibrations (cm^-1): 42, 50, 84, 110, 144, 257, 261, 332, 350, 419, 427, 494, 517, 563, 604, 646, 658, 698, 734, 764, 836, 844, 893, 913, 955, 981, 1008, 1078, 1104, 1164, 1170, 1203, 1243, 1269, 1296, 1332, 1392, 1421, 1452, 1473, 1494, 1590, 1618, 1655, 1818, 3086, 3140, 3186, 3217, 3232, 3771
Zero-point energy: 3.657 eV
Entropy at 298.15 K (vibrations below 60 cm^-1 counted as 60): 434.6 J/(mol K)
Rotational constants (GHz): 1.239, 0.737, 0.525

19
C7H6N2O4
H -0.1103 1.8726 1.3787
H -2.4968 -2.5808 0.6114
C 1.7141 0.8054 1.3600
H -2.2207 -2.5411 -1.8636
O 0.7046 2.1303 -0.9233
C -1.7115 -1.8218 -1.2409
H 3.2300 1.5848 2.1107
C -0.4599 -0.0435 0.4530
O 2.2748 1.6629 2.2287
O 1.0202 0.8526 -2.6431
O 2.3529 0.1030 0.6225
N 0.5534 1.0852 -1.5411
C 0.2110 0.8373 1.4644
C -0.2795 0.0447 -0.9306
C -1.8618 -1.8439 0.1383
C -0.8892 -0.8529 -1.7895
H -0.0713 0.4745 2.4516
N -1.2484 -0.9942 0.9638
H -0.7117 -0.7751 -2.8510

O=C(O)c1cccnc1-c1ccc(F)cc1, C12H8FNO2

Harmonic vibrations (cm^-1): 45, 53, 67, 99, 136, 173, 222, 277, 290, 362, 390, 410, 424, 453, 520, 545, 579, 582, 603, 632, 646, 704, 730, 768, 794, 809, 831, 837, 847, 861, 965, 981, 982, 1005, 1032, 1051, 1069, 1113, 1124, 1139, 1177, 1208, 1256, 1266, 1267, 1317, 1324, 1332, 1393, 1437, 1470, 1489, 1556, 1605, 1632, 1643, 1658, 1794, 3177, 3181, 3201, 3206, 3218, 3218, 3221, 3765
Zero-point energy: 4.784 eV
Entropy at 298.15 K (vibrations below 60 cm^-1 counted as 60): 470.6 J/(mol K)
Rotational constants (GHz): 0.996, 0.358, 0.283

24
C12H8FNO2
H 0.1582 -3.8516 -0.0943
C 0.2257 -0.5218 0.6268
F 1.7760 -4.1014 1.8972
C 1.6076 -1.7761 2.1647
H -1.7120 3.2996 1.7529
N -0.7762 1.5606 1.2085
C -1.2636 2.2898 -1.4267
C 1.2678 -2.9303 1.4819
C -0.5404 1.1361 -1.1360
C -0.1044 -1.7071 -0.0298
C 0.4138 -2.9237 0.3946
H 1.5506 -0.4608 -2.9205
H -0.7911 -1.6901 -0.8658
H 2.2709 -1.8318 3.0145
H -1.4375 2.5524 -2.4606
C 1.0711 -0.5702 1.7351
C -0.3613 0.7702 0.2084
C 0.0229 0.4046 -2.3037
O 1.2828 -0.0174 -2.1052
C -1.4150 2.6899 0.9094
O -0.5595 0.2583 -3.3486
H 1.3020 0.3454 2.2591
C -1.7166 3.0842 -0.3885
H -2.2716 3.9913 -0.5736

O=C(O)c1cccnc1-c1ccc([N+](=O)[O-])cc1, C12H8N2O4

Harmonic vibrations (cm^-1): 35, 43, 50, 66, 93, 128, 153, 197, 238, 249, 308, 347, 380, 418, 424, 473, 509, 525, 554, 575, 605, 629, 641, 672, 704, 737, 760, 771, 802, 821, 841, 853, 869, 883, 983, 989, 999, 1009, 1032, 1052, 1070, 1120, 1125, 1133, 1140, 1198, 1207, 1257, 1269, 1320, 1329, 1343, 1386, 1394, 1433, 1470, 1489, 1538, 1584, 1608, 1632, 1651, 1654, 1796, 3180, 3184, 3203, 3213, 3220, 3236, 3236, 3762
Zero-point energy: 5.071 eV
Entropy at 298.15 K (vibrations below 60 cm^-1 counted as 60): 508.2 J/(mol K)
Rotational constants (GHz): 0.929, 0.235, 0.199

26
C12H8N2O4
C 0.6589 -0.0849 2.5167
O -0.4519 0.6611 2.3969
O -2.2626 3.4743 -3.2729
H 0.5464 -4.3217 -0.6342
H -0.3852 1.3567 3.0642
C 1.1733 -3.5617 1.2799
H -1.8368 -0.8825 -1.4061
O 1.5011 0.1212 3.3526
C 0.6085 1.2058 -0.3472
C -0.8702 2.3140 -1.8489
H -2.5074 1.1891 -2.6367
O -0.5422 4.5116 -2.4628
N 0.1870 -2.3084 -0.5113
H 0.8397 3.2574 -0.9810
N -1.2542 3.5255 -2.5846
C -0.1549 0.0434 -0.4614
C -1.6427 1.1719 -1.9927
C 0.2415 -1.2004 0.2399
C 0.2578 2.3519 -1.0446
H 1.5454 -4.5089 1.6399
C -1.2695 0.0301 -1.3004
H 1.5913 -2.4468 3.0794
C 0.7013 -1.2303 1.5656
C 0.6259 -3.4537 0.0071
H 1.4957 1.2125 0.2719
C 1.2041 -2.4270 2.0706

O=C(O)c1cccnc1Oc1ccccc1, C12H9NO3

Harmonic vibrations (cm^-1): 20, 27, 65, 73, 123, 188, 238, 245, 319, 387, 406, 418, 435, 491, 513, 544, 591, 623, 652, 671, 687, 702, 741, 751, 791, 808, 836, 838, 841, 906, 929, 982, 990, 1005, 1015, 1021, 1044, 1080, 1094, 1106, 1147, 1173, 1181, 1219, 1247, 1273, 1295, 1321, 1330, 1347, 1427, 1458, 1490, 1494, 1530, 1623, 1640, 1648, 1650, 1816, 3187, 3189, 3197, 3206, 3210, 3212, 3217, 3224, 3658
Zero-point energy: 5.133 eV
Entropy at 298.15 K (vibrations below 60 cm^-1 counted as 60): 471.1 J/(mol K)
Rotational constants (GHz): 1.054, 0.342, 0.282

25
C12H9NO3
H -1.4589 -1.4150 -1.6497
C -1.7715 0.9406 -1.3117
C -2.1476 2.2770 -1.2794
C 1.9819 -1.4335 -0.2267
H -2.9937 2.5763 -1.8810
N 0.0137 1.4231 0.2335
H 3.5374 -2.4248 2.6171
C -0.6679 0.5871 -0.5173
C -2.5783 0.0206 -2.1823
H -0.4833 -1.0246 2.0670
C 0.4911 -1.2763 1.6750
O -0.2709 -0.7211 -0.5397
H 3.9543 -2.1566 0.1941
H -1.7195 4.2225 -0.4514
H 2.1413 -1.3037 -1.2872
C 1.5053 -1.7439 2.5006
H 1.3195 -1.8636 3.5581
C 0.7521 -1.1244 0.3234
C 2.9885 -1.9077 0.6092
H 0.2096 3.3636 0.8714
C -0.3739 2.7037 0.2438
O -2.2262 -1.2681 -2.2235
C -1.4453 3.1798 -0.4922
C 2.7532 -2.0590 1.9704
O -3.5109 0.4280 -2.8216

O=C(OO)c1ncccc1[N+](=O)[O-], C6H4N2O5

Harmonic vibrations (cm^-1): 14, 80, 92, 127, 166, 216, 287, 303, 337, 389, 414, 430, 445, 542, 566, 650, 728, 742, 763, 786, 841, 867, 910, 917, 985, 1015, 1072, 1094, 1147, 1182, 1258, 1282, 1331, 1387, 1472, 1487, 1502, 1594, 1616, 1656, 1807, 3194, 3219, 3235, 3538
Zero-point energy: 2.956 eV
Entropy at 298.15 K (vibrations below 60 cm^-1 counted as 60): 432.2 J/(mol K)
Rotational constants (GHz): 1.175, 0.739, 0.499

17
C6H4N2O5
H 3.1958 1.1187 1.2862
O -2.1830 -1.4982 0.3965
O 1.4425 -1.2198 -2.4798
H -3.7897 -0.7446 -0.2091
C -0.3276 0.0321 0.3421
N -0.1292 0.6476 1.5067
C 0.7147 -0.2220 -0.5425
O -3.8475 0.1864 -0.5073
C 2.2106 0.7956 0.9869
N 0.4683 -0.8819 -1.8276
C 2.0080 0.1554 -0.2240
O -2.4787 0.5975 -0.3499
O -0.6962 -1.0405 -2.1575
C -1.7444 -0.4138 0.1198
H 2.8082 -0.0520 -0.9170
C 1.1145 1.0199 1.8125
H 1.2338 1.5196 2.7640

3-formylpyridine, O=Cc1cccnc1, C6H5NO

Harmonic vibrations (cm^-1): 111, 212, 231, 394, 440, 449, 626, 680, 717, 814, 847, 949, 984, 1016, 1028, 1044, 1054, 1123, 1212, 1245, 1279, 1357, 1415, 1460, 1516, 1622, 1640, 1757, 2944, 3159, 3180, 3201, 3216
Zero-point energy: 2.661 eV
Entropy at 298.15 K (vibrations below 60 cm^-1 counted as 60): 333.3 J/(mol K)
Rotational constants (GHz): 5.458, 1.594, 1.233

13
C6H5NO
H -1.3452 1.8615 0.3659
C 0.6719 -0.7385 -0.4169
H 1.0011 -2.3730 0.9438
H -0.4784 -1.4115 2.6824
C 0.1236 1.2693 -1.8073
N -0.9836 0.2662 1.6152
H -0.4593 2.2064 -1.8242
C -0.8115 0.9231 0.4657
C -0.0038 0.4706 -0.5721
H 1.3030 -1.1013 -1.2159
C -0.3300 -0.8893 1.7464
C 0.5037 -1.4310 0.7677
O 0.8084 0.9474 -2.7507